## Calculated conformers of CCCC(=O)O/N=C/[N+](=O)[O-] (gas phase, atoms numbered as in the SMILES, hydrogens last, ±0.4 kJ/mol)

conformer: shape | relative energy (kJ/mol)
- 1: C1-C2-C3-C4 180°; C2-C3-C4-O5 0°; C3-C4-O6-N7 0°; C4-O6-N7-C8 -180°; N7-C8-N9-O10 0° | 0.0
- 2: C1-C2-C3-C4 -70°; C2-C3-C4-O5 -15°; C3-C4-O6-N7 178°; C4-O6-N7-C8 -179°; N7-C8-N9-O10 2° | 1.0
- 3: C1-C2-C3-C4 -69°; C2-C3-C4-O5 -20°; C3-C4-O6-N7 175°; C4-O6-N7-C8 177°; N7-C8-N9-O10 -5° | 1.1
- 4: C1-C2-C3-C4 180°; C2-C3-C4-O5 -1°; C3-C4-O6-N7 180°; C4-O6-N7-C8 180°; N7-C8-N9-O10 180° | 1.4
- 5: C1-C2-C3-C4 180°; C2-C3-C4-O5 -98°; C3-C4-O6-N7 3°; C4-O6-N7-C8 179°; N7-C8-N9-O10 -1° | 2.5